Computed positions (Å), molecules relaxed and distorted. Atoms in the order of the SMILES, hydrogens last

C[Si](C)(C)[C@@H](F)Cc1ccc(F)cc1

37.6 kcal/mol higher:
atom x y z
C1 -0.290 -2.583 -2.303
Si2 -0.197 -0.974 -1.384
C3 -0.731 0.370 -2.442
C4 1.527 -0.702 -0.833
C5 -1.373 -1.159 0.057
F6 -0.903 -2.236 0.966
C7 -1.696 -0.022 0.931
C8 -0.583 0.771 1.412
C9 0.262 0.176 2.337
C10 1.445 0.858 2.670
C11 1.732 2.078 2.298
F12 2.800 2.778 2.750
C13 0.912 2.730 1.381
C14 -0.230 2.035 0.946
H15 -0.010 -3.468 -1.633
H16 0.388 -2.694 -3.213
H17 -1.342 -2.826 -2.735
H18 -0.742 1.365 -1.966
H19 -0.189 0.450 -3.368
H20 -1.865 0.256 -2.814
H21 1.696 0.286 -0.425
H22 1.865 -1.464 -0.013
H23 2.273 -0.816 -1.627
H24 -2.397 -1.604 -0.274
H25 -2.343 -0.304 1.658
H26 -2.421 0.688 0.254
H27 0.043 -0.754 2.810
H28 2.062 0.399 3.532
H29 1.161 3.703 1.027
H30 -0.854 2.566 0.146

Relaxed:
atom x y z
C1 -0.274 -2.641 -2.328
Si2 -0.194 -1.018 -1.409
C3 -0.796 0.375 -2.499
C4 1.545 -0.720 -0.812
C5 -1.410 -1.190 0.049
F6 -0.886 -2.184 0.915
C7 -1.747 0.040 0.880
C8 -0.551 0.787 1.406
C9 0.281 0.214 2.371
C10 1.415 0.876 2.825
C11 1.706 2.124 2.303
F12 2.803 2.769 2.736
C13 0.902 2.733 1.359
C14 -0.228 2.051 0.918
H15 0.013 -3.464 -1.671
H16 0.404 -2.642 -3.183
H17 -1.280 -2.842 -2.697
H18 -0.720 1.339 -1.997
H19 -0.199 0.428 -3.411
H20 -1.836 0.227 -2.796
H21 1.663 0.263 -0.356
H22 1.828 -1.471 -0.074
H23 2.242 -0.793 -1.650
H24 -2.350 -1.604 -0.332
H25 -2.386 -0.279 1.707
H26 -2.345 0.706 0.254
H27 0.045 -0.765 2.762
H28 2.067 0.442 3.567
H29 1.159 3.713 0.984
H30 -0.869 2.518 0.181

CC#CC/C(=N/CC=O)OC

Relaxed:
atom x y z
C1 3.760 -0.628 -1.753
C2 2.746 -0.427 -0.722
C3 1.914 -0.249 0.133
C4 0.891 -0.022 1.153
C5 -0.410 0.476 0.577
N6 -0.862 1.605 0.931
C7 -2.159 1.962 0.409
C8 -3.289 1.126 0.965
O9 -3.157 0.145 1.650
O10 -1.041 -0.275 -0.358
C11 -0.891 -1.692 -0.288
H12 3.702 -1.635 -2.163
H13 4.759 -0.485 -1.343
H14 3.623 0.078 -2.569
H15 0.713 -0.943 1.711
H16 1.218 0.733 1.863
H17 -2.376 3.002 0.658
H18 -2.226 1.875 -0.681
H19 -4.295 1.491 0.689
H20 -1.474 -2.088 -1.113
H21 0.150 -1.988 -0.404
H22 -1.296 -2.063 0.653

7.1 kcal/mol higher:
atom x y z
C1 3.760 -0.628 -1.753
C2 2.746 -0.427 -0.722
C3 1.914 -0.249 0.133
C4 0.891 -0.022 1.153
C5 -0.410 0.476 0.577
N6 -0.862 1.605 0.931
C7 -2.159 1.962 0.409
C8 -3.289 1.126 0.965
O9 -3.157 0.145 1.650
O10 -1.041 -0.275 -0.358
C11 -0.832 -1.651 -0.205
H12 3.702 -1.635 -2.163
H13 4.759 -0.485 -1.343
H14 3.623 0.078 -2.569
H15 0.713 -0.943 1.711
H16 1.218 0.733 1.863
H17 -2.376 3.002 0.658
H18 -2.226 1.875 -0.681
H19 -4.295 1.491 0.689
H20 -1.474 -2.088 -1.113
H21 0.150 -1.988 -0.404
H22 -1.296 -2.063 0.653

C=C[C@@H](S)OC/C=C/SC

26.7 kcal/mol higher:
atom x y z
C1 3.454 -0.096 0.550
C2 3.186 1.110 0.362
C3 1.836 1.547 -0.170
S4 2.101 2.613 -1.788
O5 0.974 0.551 -0.353
C6 -0.371 0.907 -0.627
C7 -1.140 -0.354 -0.793
C8 -2.207 -0.694 -0.171
S9 -3.260 -2.024 -0.526
C10 -3.820 -2.410 1.201
H11 2.816 -0.886 0.301
H12 4.478 -0.443 0.879
H13 3.826 1.989 0.567
H14 1.394 2.348 0.513
H15 2.965 1.751 -2.252
H16 -0.372 1.561 -1.437
H17 -0.684 1.380 0.243
H18 -0.862 -0.992 -1.625
H19 -2.467 -0.024 0.722
H20 -4.643 -3.142 0.969
H21 -4.216 -1.602 1.652
H22 -3.035 -2.823 1.777

Relaxed:
atom x y z
C1 3.479 -0.139 0.554
C2 3.158 1.142 0.382
C3 1.848 1.609 -0.164
S4 2.131 2.612 -1.679
O5 1.003 0.518 -0.365
C6 -0.348 0.884 -0.608
C7 -1.127 -0.359 -0.858
C8 -2.209 -0.683 -0.145
S9 -3.245 -2.036 -0.529
C10 -3.811 -2.454 1.131
H11 2.779 -0.925 0.318
H12 4.451 -0.412 0.935
H13 3.860 1.931 0.615
H14 1.387 2.330 0.523
H15 2.926 1.711 -2.265
H16 -0.387 1.548 -1.477
H17 -0.750 1.424 0.256
H18 -0.795 -0.994 -1.670
H19 -2.530 -0.059 0.683
H20 -4.561 -3.231 1.022
H21 -4.266 -1.587 1.605
H22 -2.990 -2.827 1.739

C=C(C)/C=C/C(=O)CC(N)=O

Relaxed:
atom x y z
C1 -1.579 -2.499 1.022
C2 -1.585 -1.546 0.077
C3 -2.470 -1.623 -1.132
C4 -0.698 -0.400 0.231
C5 -0.582 0.604 -0.657
C6 0.378 1.704 -0.510
O7 0.633 2.443 -1.448
C8 1.119 1.879 0.804
C9 2.388 1.037 0.797
N10 3.283 1.402 -0.155
O11 2.572 0.129 1.582
H12 -2.220 -3.367 0.949
H13 -0.926 -2.425 1.880
H14 -3.096 -2.510 -1.093
H15 -1.875 -1.661 -2.046
H16 -3.114 -0.747 -1.200
H17 -0.080 -0.399 1.122
H18 -1.148 0.617 -1.580
H19 1.383 2.932 0.880
H20 0.530 1.581 1.663
H21 3.006 2.037 -0.883
H22 4.080 0.809 -0.300

208.9 kcal/mol higher:
atom x y z
C1 -1.734 -2.386 0.865
C2 -1.668 -1.478 -0.025
C3 -2.531 -1.612 -1.206
C4 -0.641 -0.342 0.104
C5 -0.602 0.521 -0.638
C6 0.565 1.765 -0.533
O7 0.802 2.269 -1.371
C8 1.033 2.043 0.950
C9 2.473 1.058 0.723
N10 3.330 1.373 -0.125
O11 2.429 0.063 1.475
H12 -2.321 -3.444 1.154
H13 -0.944 -2.515 1.775
H14 -3.212 -2.517 -0.920
H15 -1.823 -1.661 -2.085
H16 -3.070 -0.576 -1.331
H17 -0.066 -0.495 1.360
H18 -1.198 0.466 -1.623
H19 1.302 3.012 0.891
H20 0.513 1.596 1.732
H21 3.080 1.971 -0.875
H22 4.268 0.929 -0.373